Calculated conformers (gas phase, atoms numbered as in the SMILES, hydrogens last, ±0.1 kcal/mol)

**COCCC=C=Cc1ccc(N)cc1**

conformer,shape,ΔE (kcal/mol)
1,C1-O2-C3-C4 167°; O2-C3-C4-C5 -68°; C3-C4-C5-C6 -8°; C6-C7-C8-C9 -9°; C10-C11-N12-H26 157°,0.00
2,C1-O2-C3-C4 -66°; O2-C3-C4-C5 -58°; C3-C4-C5-C6 104°; C6-C7-C8-C9 -180°; C10-C11-N12-H26 -27°,0.78
3,C1-O2-C3-C4 -179°; O2-C3-C4-C5 62°; C3-C4-C5-C6 118°; C6-C7-C8-C9 179°; C10-C11-N12-H26 156°,0.89
4,C1-O2-C3-C4 178°; O2-C3-C4-C5 -62°; C3-C4-C5-C6 -120°; C6-C7-C8-C9 -1°; C10-C11-N12-H26 156°,0.90
5,C1-O2-C3-C4 -179°; O2-C3-C4-C5 62°; C3-C4-C5-C6 123°; C6-C7-C8-C9 179°; C10-C11-N12-H26 -27°,0.99

**COc1ccc(C=C=CCBr)cc1**

conformer,shape,ΔE (kcal/mol)
1,C1-O2-C3-C4 179°; C5-C6-C7-C8 -4°; C8-C9-C10-Br11 -112°,0.00
2,C1-O2-C3-C4 -1°; C5-C6-C7-C8 -7°; C8-C9-C10-Br11 -112°,0.07
3,C1-O2-C3-C4 0°; C5-C6-C7-C8 180°; C8-C9-C10-Br11 114°,0.30
4,C1-O2-C3-C4 -180°; C5-C6-C7-C8 -180°; C8-C9-C10-Br11 116°,0.49

**COc1ccc(C=C=CC[C@@H]2CO2)cc1**

conformer,shape,ΔE (kcal/mol)
1,C1-O2-C3-C4 -1°; C5-C6-C7-C8 179°; C8-C9-C10-C11 119°; C9-C10-C11-C12 141°,0.00
2,C1-O2-C3-C4 0°; C5-C6-C7-C8 179°; C8-C9-C10-C11 109°; C9-C10-C11-C12 -94°,0.14
3,C1-O2-C3-C4 180°; C5-C6-C7-C8 179°; C8-C9-C10-C11 10°; C9-C10-C11-C12 -95°,0.14
4,C1-O2-C3-C4 1°; C5-C6-C7-C8 2°; C8-C9-C10-C11 116°; C9-C10-C11-C12 142°,0.18
5,C1-O2-C3-C4 180°; C5-C6-C7-C8 2°; C8-C9-C10-C11 -119°; C9-C10-C11-C12 148°,0.81

**COc1ccc(C=C=CCC=O)cc1**

conformer,shape,ΔE (kcal/mol)
1,C1-O2-C3-C4 -1°; C5-C6-C7-C8 178°; C8-C9-C10-C11 128°; C9-C10-C11-O12 2°,0.00
2,C1-O2-C3-C4 -179°; C5-C6-C7-C8 178°; C8-C9-C10-C11 113°; C9-C10-C11-O12 -3°,0.04
3,C1-O2-C3-C4 -180°; C5-C6-C7-C8 -3°; C8-C9-C10-C11 100°; C9-C10-C11-O12 118°,0.15
4,C1-O2-C3-C4 0°; C5-C6-C7-C8 177°; C8-C9-C10-C11 107°; C9-C10-C11-O12 116°,0.23
5,C1-O2-C3-C4 180°; C5-C6-C7-C8 179°; C8-C9-C10-C11 105°; C9-C10-C11-O12 118°,0.37

**COc1ccc(C=C=CCS(C)(=O)=O)cc1**

conformer,shape,ΔE (kcal/mol)
1,C1-O2-C3-C4 0°; C5-C6-C7-C8 163°; C8-C9-C10-S11 105°; C9-C10-S11-C12 -71°,0.00
2,C1-O2-C3-C4 180°; C5-C6-C7-C8 3°; C8-C9-C10-S11 112°; C9-C10-S11-C12 -64°,0.24
3,C1-O2-C3-C4 -1°; C5-C6-C7-C8 178°; C8-C9-C10-S11 -117°; C9-C10-S11-C12 65°,0.24
4,C1-O2-C3-C4 -179°; C5-C6-C7-C8 178°; C8-C9-C10-S11 -113°; C9-C10-S11-C12 65°,0.36
5,C1-O2-C3-C4 180°; C5-C6-C7-C8 176°; C8-C9-C10-S11 -117°; C9-C10-S11-C12 65°,0.39

**COc1ccc(C=C=CC[S@@](C)=O)cc1**

conformer,shape,ΔE (kcal/mol)
1,C1-O2-C3-C4 2°; C5-C6-C7-C8 164°; C8-C9-C10-S11 115°; C9-C10-S11-C12 -68°,0.00
2,C1-O2-C3-C4 0°; C5-C6-C7-C8 180°; C8-C9-C10-S11 120°; C9-C10-S11-C12 -63°,0.03
3,C1-O2-C3-C4 180°; C5-C6-C7-C8 -178°; C8-C9-C10-S11 123°; C9-C10-S11-C12 -62°,0.19
4,C1-O2-C3-C4 0°; C5-C6-C7-C8 -177°; C8-C9-C10-S11 -108°; C9-C10-S11-C12 74°,0.35